Enthalpies of isomers of C12H15F3N4O4S, calculated (isolated molecules, 298.15 K, machine-learned potential, ±4 kJ/mol)

isomer	enthalpy above the lowest of these (kJ/mol)
CC(=O)N[C@]1(/N=C/c2ncc(CN)o2)CC[C@@](O)(OC(F)(F)F)S1	0
CS(=O)(=O)c1ncc(/N=N/[C@]2(C(F)(F)F)CCCOC2)cc1NO	335